Reaction enthalpies from bond strengths (computed, isolated molecules, 298.15 K, bond dissociation enthalpies in kJ/mol, ±2 kJ/mol)

CCC=CCC(=O)OC + hydrogen chloride (Cl) -> chloromethane (CCl) + CCC=CCC(=O)O: ΔH -10.7 kJ/mol
  broken: C-O in CCC=CCC(=O)OC 365.8, Cl-H in hydrogen chloride (Cl) 431.1
  formed: C-Cl in chloromethane (CCl) 349.7, O-H in CCC=CCC(=O)O 457.9